Calculated electron affinities of radicals (gas phase, 298.15 K, machine-learned potential, ±0.6 kcal/mol)

{"radical": "CC([NH])(CO)C1CC1", "anion": "CC([NH-])(CO)C1CC1", "electron_affinity_kcal_per_mol": 37.3}
{"radical": "CC(N)(C[O])C1CC1", "anion": "CC(N)(C[O-])C1CC1", "electron_affinity_kcal_per_mol": 49.1}
{"radical": "[CH2]C(=O)c1ccc([Si](C)(C)CC(N)=O)cc1", "anion": "[CH2-]C(=O)c1ccc([Si](C)(C)CC(N)=O)cc1", "electron_affinity_kcal_per_mol": 54.7}
{"radical": "CC(=O)c1ccc([Si](C)(C)[CH]C(N)=O)cc1", "anion": "CC(=O)c1ccc([Si](C)(C)[CH-]C(N)=O)cc1", "electron_affinity_kcal_per_mol": 55.6}
{"radical": "CC(=O)c1ccc([Si](C)(C)CC([NH])=O)cc1", "anion": "CC(=O)c1ccc([Si](C)(C)CC([NH-])=O)cc1", "electron_affinity_kcal_per_mol": 72.9}